Calculated positions (pm), relaxed molecules. Atoms in the order of the SMILES, hydrogens last

atom x y z
C1 206.9 3.7 307.9
C2 155.7 103.4 236.2
C3 175.0 118.5 88.1
C4 42.7 115.2 16.9
N5 -26.7 228.9 12.8
C6 -145.0 223.0 -48.7
C7 -194.0 106.8 -105.3
C8 -115.1 -7.4 -95.1
C9 -159.2 -139.6 -151.5
C10 -43.8 -232.3 -186.8
O11 23.5 -280.6 -72.6
N12 3.6 -2.4 -33.5
H13 267.2 -73.4 261.7
H14 190.0 -3.3 414.4
H15 95.0 179.4 284.2
H16 222.2 214.5 66.7
H17 238.0 38.1 50.4
H18 -201.5 315.3 -52.9
H19 -289.6 104.6 -155.7
H20 -222.2 -189.6 -77.4
H21 -221.2 -121.4 -239.5
H22 -82.3 -319.5 -239.4
H23 25.4 -180.5 -254.1
H24 55.2 -201.5 -27.1

Bonds of each atom but hydrogen, with their lengths:
C1: C2 133.1, H13 108.2, H14 108.1
C2: C1 133.1, C3 150.1, H15 108.5
C3: C2 150.1, C4 150.3, H16 109.1, H17 108.9
C4: C3 150.3, N5 133.3, N12 133.8
N5: C4 133.3, C6 133.5
C6: N5 133.5, C7 138.2, H18 108.3
C7: C6 138.2, C8 139.2, H19 108.1
C8: C7 139.2, C9 150.3, N12 133.8
C9: C8 150.3, C10 152.2, H20 109.4, H21 109.2
C10: C9 152.2, O11 141.1, H22 108.9, H23 109.5
O11: C10 141.1, H24 96.6
N12: C4 133.8, C8 133.8

Double bond: C1=C2
Aromatic bonds: C4:N5, C4:N12, N5:C6, C6:C7, C7:C8, C8:N12

SMILES: C=CCc1nccc(CCO)n1


atom x y z
Cl1 33.6 96.5 270.0
C2 21.4 47.6 105.1
C3 -59.3 -60.5 71.9
C4 -63.8 -92.7 -62.7
N5 4.4 -25.0 -155.5
C6 77.9 76.0 -110.4
N7 90.4 116.7 16.5
H8 -114.4 -115.3 146.6
H9 -124.2 -175.3 -97.7
H10 134.1 132.2 -183.7

Bonds of each atom but hydrogen, with their lengths:
Cl1: C2 172.4
C2: Cl1 172.4, C3 138.9, N7 131.9
C3: C2 138.9, C4 138.5, H8 107.8
C4: C3 138.5, N5 133.6, H9 108.1
N5: C4 133.6, C6 132.8
C6: N5 132.8, N7 133.9, H10 108.1
N7: C2 131.9, C6 133.9

Aromatic bonds: C2:C3, C2:N7, C3:C4, C4:N5, N5:C6, C6:N7

SMILES: Clc1ccncn1


atom x y z
N1 101.0 229.0 -197.1
C2 108.7 129.2 -139.5
C3 116.0 4.2 -63.9
C4 14.5 1.8 47.5
O5 -3.2 -127.2 109.3
C6 -111.2 -71.3 36.7
O7 -224.4 -39.2 106.4
H8 216.3 -6.2 -22.4
H9 99.1 -79.8 -131.1
H10 19.3 84.6 117.5
H11 -137.2 -122.3 -55.0
H12 -198.9 -2.9 191.6

Bonds of each atom but hydrogen, with their lengths:
N1: C2 115.5
C2: N1 115.5, C3 146.3
C3: C2 146.3, C4 150.7, H8 109.0, H9 108.9
C4: C3 150.7, O5 144.1, C6 145.8, H10 108.5
O5: C4 144.1, C6 141.6
C6: C4 145.8, O5 141.6, O7 136.8, H11 108.1
O7: C6 136.8, H12 96.1

Triple bond: N1#C2

SMILES: N#CC[C@@H]1O[C@H]1O


atom x y z
C1 145.9 7.3 265.1
C2 58.0 -25.8 148.5
O3 -62.1 -27.1 148.9
O4 134.9 -54.6 40.2
O5 50.4 -98.0 -68.2
C6 22.2 14.1 -154.1
B7 -133.0 8.6 -188.1
O8 -173.3 51.2 -310.7
O9 -222.2 -32.8 -95.6
H10 136.8 -73.0 338.0
H11 249.7 17.6 235.4
H12 109.9 99.0 310.8
H13 88.8 11.3 -240.3
H14 41.9 106.7 -99.6
H15 -269.0 49.4 -319.0
H16 -179.0 -53.8 -11.6

Bonds of each atom but hydrogen, with their lengths:
C1: C2 149.7, H10 108.8, H11 108.5, H12 108.6
C2: C1 149.7, O3 120.1, O4 135.9
O3: C2 120.1
O4: C2 135.9, O5 144.1
O5: O4 144.1, C6 144.0
C6: O5 144.0, B7 159.0, H13 109.0, H14 109.2
B7: C6 159.0, O8 135.9, O9 135.0
O8: B7 135.9, H15 96.1
O9: B7 135.0, H16 96.8

Double bond: C2=O3

SMILES: CC(=O)OOCB(O)O